# Enthalpies of isomers, computed (isolated molecules, 298.15 K, ±0.3 kcal/mol)

## C14H22N4O3S

isomer,relative enthalpy (kcal/mol)
NC(=O)[C@]12OCC[C@]1(/C=C/[C@@H]1CCNN1)C[C@@H](/C=N\O)CS2,1.8
NC(=O)[C@]12OCC[C@]1(/C=C/[C@H]1CCNN1)C[C@@H](/C=N\O)CS2,1.5
NC(=O)[C@]12OCC[C@]1(/C=C/[C@H]1CCNN1)C[C@H](/C=N/O)CS2,0.6
NC(=O)[C@]12OCC[C@]1(/C=C/[C@H]1CCNN1)C[C@@H](/C=N/O)CS2,0.0

## C13H22N2O

isomer,relative enthalpy (kcal/mol)
O=C(N[C@H]1CCCNC1)[C@@H]1C[C@H]2CCC[C@@H]21,22.2
O=C(N[C@H]1CCCNC1)[C@H]1C[C@H]2CCC[C@@H]21,20.7
O=C(N[C@H]1CCCNC1)[C@@H]1C[C@H]2CCC[C@H]21,0.2
O=C(N[C@H]1CCCNC1)[C@H]1C[C@H]2CCC[C@H]21,0.0